# Enthalpies of homolysis, calculated (isolated molecules, 298.15 K, ±1.9 kJ/mol)

## OCC(Br)C1CCC1

{"bond": "C-Br", "radicals_formed": "OC[CH]C1CCC1 + bromine atom, [Br]", "enthalpy_of_homolysis_kj_per_mol": 307}
{"bond": "C-C", "radicals_formed": "[CH2]O + Br[CH]C1CCC1", "enthalpy_of_homolysis_kj_per_mol": 364}
{"bond": "C-H", "radicals_formed": "O[CH]C(Br)C1CCC1 + hydrogen atom, [H]", "enthalpy_of_homolysis_kj_per_mol": 389}
{"bond": "C-C", "radicals_formed": "OC[CH]Br + [CH]1CCC1", "enthalpy_of_homolysis_kj_per_mol": 389}
{"bond": "C-O", "radicals_formed": "hydroxyl radical, [OH] + [CH2]C(Br)C1CCC1", "enthalpy_of_homolysis_kj_per_mol": 398}
{"bond": "C-H", "radicals_formed": "OCC(Br)[C]1CCC1 + hydrogen atom, [H]", "enthalpy_of_homolysis_kj_per_mol": 398}
{"bond": "C-H", "radicals_formed": "OC[C](Br)C1CCC1 + hydrogen atom, [H]", "enthalpy_of_homolysis_kj_per_mol": 414}
{"bond": "C-H", "radicals_formed": "OCC(Br)C1C[CH]C1 + hydrogen atom, [H]", "enthalpy_of_homolysis_kj_per_mol": 419}
{"bond": "C-H", "radicals_formed": "OCC(Br)C1[CH]CC1 + hydrogen atom, [H]", "enthalpy_of_homolysis_kj_per_mol": 420}
{"bond": "O-H", "radicals_formed": "[O]CC(Br)C1CCC1 + hydrogen atom, [H]", "enthalpy_of_homolysis_kj_per_mol": 447}

## C=C(C)C(CO)CO

{"bond": "C-C", "radicals_formed": "C=C(C)[CH]CO + [CH2]O", "enthalpy_of_homolysis_kj_per_mol": 315}
{"bond": "C-H", "radicals_formed": "C=C(C)[C](CO)CO + hydrogen atom, [H]", "enthalpy_of_homolysis_kj_per_mol": 369}
{"bond": "C-H", "radicals_formed": "[CH2]C(=C)C(CO)CO + hydrogen atom, [H]", "enthalpy_of_homolysis_kj_per_mol": 370}
{"bond": "C-H", "radicals_formed": "C=C(C)C([CH]O)CO + hydrogen atom, [H]", "enthalpy_of_homolysis_kj_per_mol": 393}
{"bond": "C-O", "radicals_formed": "[CH2]C(CO)C(=C)C + hydroxyl radical, [OH]", "enthalpy_of_homolysis_kj_per_mol": 396}
{"bond": "C-C", "radicals_formed": "C=[C]C(CO)CO + methyl radical, [CH3]", "enthalpy_of_homolysis_kj_per_mol": 409}
{"bond": "C-C", "radicals_formed": "C=[C]C + OC[CH]CO", "enthalpy_of_homolysis_kj_per_mol": 411}
{"bond": "O-H", "radicals_formed": "C=C(C)C(C[O])CO + hydrogen atom, [H]", "enthalpy_of_homolysis_kj_per_mol": 440}
{"bond": "C-H", "radicals_formed": "[CH]=C(C)C(CO)CO + hydrogen atom, [H]", "enthalpy_of_homolysis_kj_per_mol": 466}

## CC(C)C(CO)CO

{"bond": "C-C", "radicals_formed": "CC(C)[CH]CO + [CH2]O", "enthalpy_of_homolysis_kj_per_mol": 361}
{"bond": "C-C", "radicals_formed": "isopropyl radical, C[CH]C + OC[CH]CO", "enthalpy_of_homolysis_kj_per_mol": 364}
{"bond": "C-C", "radicals_formed": "methyl radical, [CH3] + C[CH]C(CO)CO", "enthalpy_of_homolysis_kj_per_mol": 364}
{"bond": "C-H", "radicals_formed": "CC(C)C([CH]O)CO + hydrogen atom, [H]", "enthalpy_of_homolysis_kj_per_mol": 392}
{"bond": "C-O", "radicals_formed": "[CH2]C(CO)C(C)C + hydroxyl radical, [OH]", "enthalpy_of_homolysis_kj_per_mol": 397}
{"bond": "C-H", "radicals_formed": "C[C](C)C(CO)CO + hydrogen atom, [H]", "enthalpy_of_homolysis_kj_per_mol": 405}
{"bond": "C-H", "radicals_formed": "CC(C)[C](CO)CO + hydrogen atom, [H]", "enthalpy_of_homolysis_kj_per_mol": 412}
{"bond": "C-H", "radicals_formed": "[CH2]C(C)C(CO)CO + hydrogen atom, [H]", "enthalpy_of_homolysis_kj_per_mol": 424}
{"bond": "O-H", "radicals_formed": "CC(C)C(C[O])CO + hydrogen atom, [H]", "enthalpy_of_homolysis_kj_per_mol": 441}

## CP(C)C(CO)CO

{"bond": "C-P", "radicals_formed": "C[P]C + OC[CH]CO", "enthalpy_of_homolysis_kj_per_mol": 306}
{"bond": "C-P", "radicals_formed": "methyl radical, [CH3] + C[P]C(CO)CO", "enthalpy_of_homolysis_kj_per_mol": 312}
{"bond": "C-C", "radicals_formed": "CP(C)[CH]CO + [CH2]O", "enthalpy_of_homolysis_kj_per_mol": 348}
{"bond": "C-O", "radicals_formed": "[CH2]C(CO)P(C)C + hydroxyl radical, [OH]", "enthalpy_of_homolysis_kj_per_mol": 393}
{"bond": "C-H", "radicals_formed": "CP(C)C([CH]O)CO + hydrogen atom, [H]", "enthalpy_of_homolysis_kj_per_mol": 395}
{"bond": "C-H", "radicals_formed": "CP(C)[C](CO)CO + hydrogen atom, [H]", "enthalpy_of_homolysis_kj_per_mol": 397}
{"bond": "C-H", "radicals_formed": "[CH2]P(C)C(CO)CO + hydrogen atom, [H]", "enthalpy_of_homolysis_kj_per_mol": 408}
{"bond": "O-H", "radicals_formed": "CP(C)C(C[O])CO + hydrogen atom, [H]", "enthalpy_of_homolysis_kj_per_mol": 447}